Conformers, calculated (gas phase, atoms numbered as in the SMILES, hydrogens last, from a machine-learned potential, ±0.4 kJ/mol)

**NCc1snc2c([N+](=O)[O-])cnc(Cl)c12**

conformer: shape | energy above the lowest (kJ/mol)
1: H16-N1-C2-C3 -86°; N1-C2-C3-S4 -8°; C6-C7-N8-O9 33° | 0.0
2: H16-N1-C2-C3 63°; N1-C2-C3-S4 104°; C6-C7-N8-O9 150° | 4.5
3: H16-N1-C2-C3 -62°; N1-C2-C3-S4 1°; C6-C7-N8-O9 -151° | 5.3
4: H16-N1-C2-C3 169°; N1-C2-C3-S4 -100°; C6-C7-N8-O9 -31° | 8.3
5: H16-N1-C2-C3 -170°; N1-C2-C3-S4 -104°; C6-C7-N8-O9 -151° | 12.3

**NCn1cc(C(F)(F)C=O)nn1**

1: H13-N1-C2-N3 61°; N1-C2-N3-C4 -99°; C4-C5-C6-F7 -8°; C5-C6-C9-O10 108° | 0.0
2: H13-N1-C2-N3 -61°; N1-C2-N3-C4 -100°; C4-C5-C6-F7 -113°; C5-C6-C9-O10 -109° | 0.0
3: H13-N1-C2-N3 157°; N1-C2-N3-C4 -46°; C4-C5-C6-F7 -115°; C5-C6-C9-O10 -110° | 5.5
4: H13-N1-C2-N3 -80°; N1-C2-N3-C4 -47°; C4-C5-C6-F7 -10°; C5-C6-C9-O10 108° | 5.5
5: H13-N1-C2-N3 84°; N1-C2-N3-C4 40°; C4-C5-C6-F7 -111°; C5-C6-C9-O10 -107° | 5.6

**NCn1cc(F)c(CO)c1**

1: H11-N1-C2-N3 59°; N1-C2-N3-C4 82°; C5-C7-C8-O9 74°; C7-C8-O9-H18 45° | 0.0
2: H11-N1-C2-N3 60°; N1-C2-N3-C4 -83°; C5-C7-C8-O9 -137°; C7-C8-O9-H18 54° | 0.5
3: H11-N1-C2-N3 -60°; N1-C2-N3-C4 81°; C5-C7-C8-O9 -172°; C7-C8-O9-H18 -175° | 2.7
4: H11-N1-C2-N3 167°; N1-C2-N3-C4 -51°; C5-C7-C8-O9 76°; C7-C8-O9-H18 -58° | 5.5
5: H11-N1-C2-N3 -73°; N1-C2-N3-C4 -51°; C5-C7-C8-O9 -140°; C7-C8-O9-H18 53° | 7.3

**NCn1cc(NN)c(N)n1**

1: H11-N1-C2-N3 -60°; N1-C2-N3-C4 -92°; C4-C5-N6-N7 -17°; C5-N6-N7-H17 -33°; C5-C8-N9-H19 -180° | 0.0
2: H11-N1-C2-N3 -60°; N1-C2-N3-C4 -93°; C4-C5-N6-N7 18°; C5-N6-N7-H17 -156°; C5-C8-N9-H19 -59° | 2.3
3: H11-N1-C2-N3 -60°; N1-C2-N3-C4 -96°; C4-C5-N6-N7 130°; C5-N6-N7-H17 161°; C5-C8-N9-H19 36° | 2.8
4: H11-N1-C2-N3 69°; N1-C2-N3-C4 74°; C4-C5-N6-N7 -21°; C5-N6-N7-H17 -32°; C5-C8-N9-H19 178° | 9.2

**NCn1cc(S[C@H]2Cc3nccnc3CS2)cn1**

1: H19-N1-C2-N3 -59°; N1-C2-N3-C4 -110°; C4-C5-S6-C7 -80°; C5-S6-C7-C8 -73° | 0.0
2: H19-N1-C2-N3 -60°; N1-C2-N3-C4 -106°; C4-C5-S6-C7 -85°; C5-S6-C7-C8 -64° | 0.7
3: H19-N1-C2-N3 59°; N1-C2-N3-C4 105°; C4-C5-S6-C7 -86°; C5-S6-C7-C8 -65° | 0.9
4: H19-N1-C2-N3 -59°; N1-C2-N3-C4 111°; C4-C5-S6-C7 -94°; C5-S6-C7-C8 169° | 5.0
5: H19-N1-C2-N3 -60°; N1-C2-N3-C4 -109°; C4-C5-S6-C7 -94°; C5-S6-C7-C8 73° | 6.8

**NCn1cc2cnccc2c1B(O)OC(=O)Nc1nnno1**

1: H23-N1-C2-N3 68°; N1-C2-N3-C4 105°; C10-C11-B12-O13 -175°; C11-B12-O13-H31 -179°; C11-B12-O14-C15 179°; hydrogen bond N1-H···O13 2.29 Å; hydrogen bond O13-H···O16 1.86 Å | 0.0
2: H23-N1-C2-N3 -55°; N1-C2-N3-C4 102°; C10-C11-B12-O13 -170°; C11-B12-O13-H31 177°; C11-B12-O14-C15 -177°; hydrogen bond N1-H···O13 2.26 Å; hydrogen bond O13-H···O16 1.82 Å | 4.0
3: H23-N1-C2-N3 43°; N1-C2-N3-C4 -90°; C10-C11-B12-O13 3°; C11-B12-O13-H31 -173°; C11-B12-O14-C15 173°; hydrogen bond O13-H···O16 1.86 Å | 15.0
4: H23-N1-C2-N3 79°; N1-C2-N3-C4 97°; C10-C11-B12-O13 5°; C11-B12-O13-H31 -180°; C11-B12-O14-C15 -178°; hydrogen bond O13-H···O16 1.91 Å | 23.1
5: H23-N1-C2-N3 -126°; N1-C2-N3-C4 4°; C10-C11-B12-O13 -9°; C11-B12-O13-H31 -5°; C11-B12-O14-C15 176°; hydrogen bond N17-H···O13 1.86 Å | 36.8